# Computed enthalpies of isomers (isolated molecules, 298.15 K, from a machine-learned potential, ±1.4 kJ/mol)

## C16H29N3O3S2

{"isomer": "O=C(N[C@@H]1CCCNC1)[C@@H]1C[C@@H](S(=O)(=O)NC2CCCC2)CCS1", "relative_enthalpy_kj_per_mol": 0}
{"isomer": "O=C(N[C@@H]1CCCNC1)[C@H]1C[C@@H](S(=O)(=O)NC2CCCC2)CCS1", "relative_enthalpy_kj_per_mol": 1}
{"isomer": "O=C(N[C@@H]1CCCNC1)[C@H]1C[C@H](S(=O)(=O)NC2CCCC2)CCS1", "relative_enthalpy_kj_per_mol": 14}
{"isomer": "O=C(N[C@@H]1CCCNC1)[C@@H]1C[C@H](S(=O)(=O)NC2CCCC2)CCS1", "relative_enthalpy_kj_per_mol": 23}

## C8H10O6

{"isomer": "COC(=O)/C=C/C(=O)OCOC(C)=O", "relative_enthalpy_kj_per_mol": 0}
{"isomer": "COC(=O)/C=C\\C(=O)OCOC(C)=O", "relative_enthalpy_kj_per_mol": 15}

## C7H13NO2

{"isomer": "CC(=O)CCCCC(N)=O", "relative_enthalpy_kj_per_mol": 0}
{"isomer": "NCC/C=C/C(=O)CCO", "relative_enthalpy_kj_per_mol": 149}
{"isomer": "CN(CC1CC1)C(=O)CO", "relative_enthalpy_kj_per_mol": 157}
{"isomer": "C=C[C@@H](COC)O/C=C\\N", "relative_enthalpy_kj_per_mol": 288}